Conformers of C#CN1C[C@](Cl)(C(C)=O)CCC[C@H](S(C)(=O)=O)[C@H]1C(=O)OC (computed, isolated molecules, atoms numbered as in the SMILES, hydrogens last, ±0.4 kJ/mol):

conformer,shape,ΔE (kJ/mol)
1,C4-C5-C7-C8 48°; C12-C13-S14-C15 -74°; C13-C18-C19-O20 -106°; C18-C19-O21-C22 -174°,0.0
2,C4-C5-C7-C8 -167°; C12-C13-S14-C15 126°; C13-C18-C19-O20 35°; C18-C19-O21-C22 -177°,6.1
3,C4-C5-C7-C8 39°; C12-C13-S14-C15 69°; C13-C18-C19-O20 46°; C18-C19-O21-C22 180°,7.4
4,C4-C5-C7-C8 45°; C12-C13-S14-C15 73°; C13-C18-C19-O20 -143°; C18-C19-O21-C22 -179°,7.5
5,C4-C5-C7-C8 -163°; C12-C13-S14-C15 177°; C13-C18-C19-O20 -136°; C18-C19-O21-C22 175°,11.7